**Reaction energies, calculated (isolated molecules, 298.15 K, ±3 kJ/mol)**

| reaction | ΔH (kJ/mol) |
| --- | --- |
| FC(F)(F)N1CCNC1 + ClCl → FC(F)(F)N1CNC(Cl)C1 + Cl | -135.5 |
| FC(F)(F)N1CCNC1 + ClCl → FC(F)(F)N1CNCC1Cl + Cl | -131.0 |
| FC(F)(F)N1CCOC1 + ClCl → FC(F)(F)N1COCC1Cl + Cl | -123.0 |
| FC(F)(F)N1CCOC1 + ClCl → FC(F)(F)N1CCOC1Cl + Cl | -136.6 |